## Electron affinities of radicals, computed (gas phase, 298.15 K, ±0.5 kcal/mol)

| radical | anion | electron affinity (kcal/mol) |
| --- | --- | --- |
| CC(=O)[CH]C(C)=[N+]=[N-] | CC(=O)[CH-]C(C)=[N+]=[N-] | 33.5 |
| [CH2]C(=O)CC(C)=[N+]=[N-] | [CH2-]C(=O)CC(C)=[N+]=[N-] | 49.4 |